## Computed enthalpies of isomers (gas phase, 298.15 K)

### C13H19N5O4 (±0.3 kcal/mol)

| isomer | enthalpy above the lowest of these (kcal/mol) |
| --- | --- |
| C[C@H]1C[C@]2(/C=N\O)[C@H](OCc3ncn[nH]3)C[C@H]2[C@@H](C(=O)O)N1 | 15.7 |
| C[C@H]1C[C@]2(/C=N\O)[C@@H](C[C@@H]2OCc2ncn[nH]2)[C@H](C(=O)O)N1 | 1.5 |
| C[C@H]1C[C@]2(/C=N/O)[C@H](OCc3ncn[nH]3)C[C@@H]2[C@H](C(=O)O)N1 | 0.0 |
| C[C@H]1C[C@]2(/C=N/O)[C@@H](OCc3ncn[nH]3)C[C@@H]2[C@H](C(=O)O)N1 | 3.7 |

### C11H20N2OS (±0.7 kcal/mol)

| isomer | enthalpy above the lowest of these (kcal/mol) |
| --- | --- |
| O=C(N[C@H]1CCCNCC1)[C@H]1CCCS1 | 12.4 |
| C#C[C@H]1CSCC[C@](N)(N(C)C)[C@@H]1OC | 85.6 |
| OCC[C@H]1CS[C@H]2CNC[C@H]3CN[C@H]3[C@H]12 | 48.1 |
| O=C(NC1CCCC1)N[C@H]1CCCSC1 | 0.0 |
| CC(=O)N[C@H]1CCC[C@H]2NCCC[C@H]2S1 | 9.0 |
| O=C(N[C@H]1CCCCCN1)[C@@H]1CCCS1 | 7.7 |

### C15H18N2 (±0.7 kcal/mol)

| isomer | enthalpy above the lowest of these (kcal/mol) |
| --- | --- |
| CC(C)(C)c1cnc(Cc2ccccc2)nc1 | 0.0 |
| CC(C)(CCc1ccccc1)c1ccnnc1 | 25.7 |